Conformers (calculated, gas phase, atoms numbered as in the SMILES, hydrogens last, machine-learned potential, ±0.1 kcal/mol)

FC(F)(F)[C@@H]1CCN(Cl)C1:

| conformer | shape | ΔE (kcal/mol) |
| --- | --- | --- |
| 1 | F1-C2-C5-C6 55° | 0.00 |
| 2 | F1-C2-C5-C6 54° | 0.10 |

FC(F)(F)[C@@H]1CCN(S)C1:

| conformer | shape | ΔE (kcal/mol) |
| --- | --- | --- |
| 1 | F1-C2-C5-C6 -66°; C7-N8-S9-H16 -64° | 0.00 |
| 2 | F1-C2-C5-C6 62°; C7-N8-S9-H16 64° | 0.56 |
| 3 | F1-C2-C5-C6 -65°; C7-N8-S9-H16 120° | 2.24 |
| 4 | F1-C2-C5-C6 62°; C7-N8-S9-H16 -120° | 2.58 |
| 5 | F1-C2-C5-C6 174°; C7-N8-S9-H16 -123° | 3.38 |

FC(F)(F)[C@@H]1CCNC1:

| conformer | shape | ΔE (kcal/mol) |
| --- | --- | --- |
| 1 | F1-C2-C5-C6 174° | 0.00 |
| 2 | F1-C2-C5-C6 -178° | 0.66 |

FC(F)(F)N1CC[C@@H](Cc2ccccc2)C1:

| conformer | shape | ΔE (kcal/mol) |
| --- | --- | --- |
| 1 | F1-C2-N5-C6 -172°; C7-C8-C9-C10 -63°; C8-C9-C10-C11 -78° | 0.00 |
| 2 | F1-C2-N5-C6 67°; C7-C8-C9-C10 179°; C8-C9-C10-C11 75° | 0.04 |
| 3 | F1-C2-N5-C6 -63°; C7-C8-C9-C10 -66°; C8-C9-C10-C11 100° | 0.05 |
| 4 | F1-C2-N5-C6 62°; C7-C8-C9-C10 -175°; C8-C9-C10-C11 -106° | 0.54 |
| 5 | F1-C2-N5-C6 67°; C7-C8-C9-C10 57°; C8-C9-C10-C11 93° | 0.92 |

FC(F)(F)N1CC[C@@H](S)C1:

| conformer | shape | ΔE (kcal/mol) |
| --- | --- | --- |
| 1 | F1-C2-N5-C6 -65°; C7-C8-S9-H16 -173° | 0.00 |
| 2 | F1-C2-N5-C6 -56°; C7-C8-S9-H16 62° | 0.14 |
| 3 | F1-C2-N5-C6 -174°; C7-C8-S9-H16 -72° | 0.23 |
| 4 | F1-C2-N5-C6 57°; C7-C8-S9-H16 60° | 0.36 |

F[C@@H]1CCN(Cl)C1:

| conformer | shape | ΔE (kcal/mol) |
| --- | --- | --- |
| 1 | differs in other angles | 0.00 |
| 2 | differs in other angles | 0.20 |
| 3 | differs in other angles | 1.20 |